**Computed reaction energies (gas phase, 298.15 K, ±0.6 kcal/mol)**

reaction,type,heat of reaction (kcal/mol),ΔG (kcal/mol),log10 K
CC(C)C(O)C(=O)C=O + hydrogen ([H][H]) → CC(C)C(O)C(=O)CO,reverse of the loss of hydrogen from the alcohol,-24.6,-15.6,11.5
CC(C)C(O)C(O)CO → CC(C)C(O)C(=O)CO + hydrogen ([H][H]),reverse of the hydrogenation of the C=O bond,14.6,5.3,-3.9
CC(C)(Cl)C(O)C(=O)CO + hydrogen chloride (Cl) → CC(C)C(O)C(=O)CO + chlorine (ClCl),reverse of the chlorination of a saturated carbon,31.4,30.1,-22.1
CC(C)=CC(=O)CO + water (O) → CC(C)C(O)C(=O)CO,reverse of the loss of water,-7.1,5.0,-3.7
COC(O)(CO)C(C)O → CC(O)C(=O)CO + methanol (CO),reverse of the addition of methanol to the carbonyl group,9.8,-3.9,2.9
CC(O)C(O)CO → CC(O)C(=O)CO + hydrogen ([H][H]),reverse of the hydrogenation of the C=O bond,16.0,6.5,-4.8
O=C(CO)C(O)CCl + hydrogen chloride (Cl) → CC(O)C(=O)CO + chlorine (ClCl),reverse of the chlorination of a saturated carbon,26.8,26.0,-19.1
C=CC(=O)CO + water (O) → CC(O)C(=O)CO,reverse of the loss of water,-11.6,-0.4,0.3
CN(C)C(O)C(O)(C#N)CO → CN(C)C(O)C(=O)CO + hydrogen cyanide (C#N),reverse of the addition of hydrogen cyanide to the carbonyl group,9.7,-1.9,1.4
ethanol (CCO) + CN(C)C(O)C=O → CN(C)C(O)C(=O)CO + methane (C),reverse of the exchange of groups with methane,-11.1,-8.2,6.0
CN=C(CO)C(O)N(C)C + water (O) → CN(C)C(O)C(=O)CO + methylamine (CN),reverse of the imine formation with methylamine,3.2,1.9,-1.4
CN(C)C(O)(Cl)C(=O)CO + hydrogen chloride (Cl) → CN(C)C(O)C(=O)CO + chlorine (ClCl),reverse of the chlorination of a saturated carbon,30.3,29.9,-21.9
COc1ccc(C(O)C(O)(O)CO)cc1 → COc1ccc(C(O)C(=O)CO)cc1 + water (O),reverse of the hydration of the carbonyl group,6.2,-6.3,4.6
COc1ccc(C(O)C(=O)CO)c([N+](=O)[O-])c1 + water (O) → COc1ccc(C(O)C(=O)CO)cc1 + nitric acid (O[N+](=O)[O-]),reverse of the nitration of the aromatic ring with nitric acid,27.5,25.1,-18.4
COc1ccc(C(O)C(O)CO)cc1 → COc1ccc(C(O)C(=O)CO)cc1 + hydrogen ([H][H]),reverse of the hydrogenation of the C=O bond,15.1,5.9,-4.3
COc1ccc(C(O)C(=O)CO)cc1Cl + hydrogen chloride (Cl) → COc1ccc(C(O)C(=O)CO)cc1 + chlorine (ClCl),reverse of the chlorination of the aromatic ring,27.3,26.6,-19.5
O=C(CO)C(O)S(=O)CCl + hydrogen chloride (Cl) → CS(=O)C(O)C(=O)CO + chlorine (ClCl),reverse of the chlorination of a saturated carbon,22.7,21.8,-16.0
CS(=O)C(O)C(O)(C#N)CO → CS(=O)C(O)C(=O)CO + hydrogen cyanide (C#N),reverse of the addition of hydrogen cyanide to the carbonyl group,8.4,-2.5,1.8
CS(=O)C(O)C(=O)C(O)Cl + hydrogen chloride (Cl) → CS(=O)C(O)C(=O)CO + chlorine (ClCl),reverse of the chlorination of a saturated carbon,29.1,28.2,-20.7
COC(O)(CO)C(O)S(C)=O → CS(=O)C(O)C(=O)CO + methanol (CO),reverse of the addition of methanol to the carbonyl group,9.1,-4.0,3.0
CN=C(CO)C(O)[Si](C)(C)C + water (O) → C[Si](C)(C)C(O)C(=O)CO + methylamine (CN),reverse of the imine formation with methylamine,-2.1,-3.8,2.8
COC(O)(CO)C(O)[Si](C)(C)C → C[Si](C)(C)C(O)C(=O)CO + methanol (CO),reverse of the addition of methanol to the carbonyl group,5.8,-8.2,6.0
C[Si](C)(C)C(O)C(O)(C#N)CO → C[Si](C)(C)C(O)C(=O)CO + hydrogen cyanide (C#N),reverse of the addition of hydrogen cyanide to the carbonyl group,7.5,-4.2,3.1
C[Si](C)(C)C(O)C(O)(O)CO → C[Si](C)(C)C(O)C(=O)CO + water (O),reverse of the hydration of the carbonyl group,3.7,-8.5,6.2
N#CCC(O)(Cl)C(=O)CO + hydrogen chloride (Cl) → N#CCC(O)C(=O)CO + chlorine (ClCl),reverse of the chlorination of a saturated carbon,31.0,30.2,-22.1
N#CC(Cl)C(O)C(=O)CO + hydrogen chloride (Cl) → N#CCC(O)C(=O)CO + chlorine (ClCl),reverse of the chlorination of a saturated carbon,22.9,22.2,-16.2
N#CCC(O)C(CO)=NO + water (O) → N#CCC(O)C(=O)CO + hydroxylamine (NO),reverse of the oxime formation,10.4,8.2,-6.0
CN=C(CO)C(O)CC#N + water (O) → N#CCC(O)C(=O)CO + methylamine (CN),reverse of the imine formation with methylamine,1.5,0.5,-0.4
Cc1ccc(C#N)cc1 + O=C(CO)CO → N#Cc1ccc(C(O)C(=O)CO)cc1 + methane (C),reverse of the exchange of groups with methane,-3.9,-0.7,0.5
N#Cc1ccc(C(O)C(=O)CO)cc1Cl + hydrogen chloride (Cl) → N#Cc1ccc(C(O)C(=O)CO)cc1 + chlorine (ClCl),reverse of the chlorination of the aromatic ring,27.0,26.2,-19.2
N#Cc1ccc(C(O)C(CO)=NO)cc1 + water (O) → N#Cc1ccc(C(O)C(=O)CO)cc1 + hydroxylamine (NO),reverse of the oxime formation,8.3,6.5,-4.8
N#Cc1ccc(C(=O)C(=O)CO)cc1 + hydrogen ([H][H]) → N#Cc1ccc(C(O)C(=O)CO)cc1,reverse of the loss of hydrogen from the alcohol,-20.2,-11.3,8.3